## Enthalpies of isomers (computed, gas phase, 298.15 K)

### C9H13NO2S2 (±0.6 kcal/mol)

isomer	relative enthalpy (kcal/mol)
CN(/C=C/c1cccs1)CS(C)(=O)=O	0.0
CO/C(Cc1cccs1)=N/C[S@](C)=O	6.0

### C3H7NO2Si (±0.17 kcal/mol)

isomer	relative enthalpy (kcal/mol)
CC(=O)O/N=C\[SiH3]	0.0
CC(=O)O/N=C/[SiH3]	0.3

### C14H22N4O2S (±0.3 kcal/mol)

isomer	relative enthalpy (kcal/mol)
O=S(=O)(N[C@H]1CCCc2cnccc2C1)[C@@H]1CCNCN1	0.0
O=S(=O)(N[C@H]1CCCc2cnccc2C1)[C@H]1CCNCN1	2.9

### C11H8F3NO2 (±0.3 kcal/mol)

isomer	relative enthalpy (kcal/mol)
C=C(/C=C/C(F)(F)F)c1ccc([N+](=O)[O-])cc1	0.0
C=C(/C=C\C(F)(F)F)c1ccc([N+](=O)[O-])cc1	4.0